Proton affinities, calculated (isolated molecules, 298.15 K, ±0.5 kcal/mol):

CSC(O)C(=O)OCN

{"ion_formed": "CSC(O)C(=O)OC[NH3+]", "atom": "N", "proton_affinity_kcal_per_mol": 208.2}
{"ion_formed": "CSC(O)C(=[OH+])OCN", "atom": "O", "proton_affinity_kcal_per_mol": 202.0}
{"ion_formed": "C[SH+]C(O)C(=O)OCN", "atom": "S", "proton_affinity_kcal_per_mol": 198.2}

C=CC(C)COC

{"ion_formed": "C=CC(C)C[OH+]C", "atom": "O", "proton_affinity_kcal_per_mol": 201.3}

Cc1c(S(=O)(=O)C(C)N(C)C)cnnc1N(C)C

{"ion_formed": "Cc1c(S(=O)(=O)C(C)N(C)C)c[nH+]nc1N(C)C", "atom": "N", "proton_affinity_kcal_per_mol": 231.2}
{"ion_formed": "Cc1c(S(=O)(=O)C(C)N(C)C)cn[nH+]c1N(C)C", "atom": "N", "proton_affinity_kcal_per_mol": 230.5}
{"ion_formed": "Cc1c(S(=O)(=O)C(C)[NH+](C)C)cnnc1N(C)C", "atom": "N", "proton_affinity_kcal_per_mol": 223.0}
{"ion_formed": "Cc1c(S(=O)(=O)C(C)N(C)C)cnnc1[NH+](C)C", "atom": "N", "proton_affinity_kcal_per_mol": 219.3}

OCCC1CCCCC1

{"ion_formed": "[OH2+]CCC1CCCCC1", "atom": "O", "proton_affinity_kcal_per_mol": 192.4}